## Calculated bonds broken and formed (gas phase, 298.15 K, bond dissociation enthalpies in kJ/mol, ±2 kJ/mol)

CCCOC(=O)c1cccc(C)c1 + F (hydrogen fluoride) → CCCF + Cc1cccc(C(=O)O)c1; broken C-O in CCCOC(=O)c1cccc(C)c1 375, F-H in F (hydrogen fluoride) 570; formed C-F in CCCF 474, O-H in Cc1cccc(C(=O)O)c1 457; ΔH 945 - 931 = 14 kJ/mol